Conformers of CCNC(=O)NCS(C)(=O)=O, computed (isolated molecules, atoms numbered as in the SMILES, hydrogens last, ±0.1 kcal/mol)

conformer,shape,relative energy (kcal/mol)
1,C1-C2-N3-C4 78°; C2-N3-C4-O5 11°; N3-C4-N6-C7 -169°; C4-N6-C7-S8 92°; N6-C7-S8-C9 -73°,0.00
2,C1-C2-N3-C4 81°; C2-N3-C4-O5 -2°; N3-C4-N6-C7 168°; C4-N6-C7-S8 -91°; N6-C7-S8-C9 72°,0.43
3,C1-C2-N3-C4 -172°; C2-N3-C4-O5 10°; N3-C4-N6-C7 -170°; C4-N6-C7-S8 92°; N6-C7-S8-C9 -72°,0.53
4,C1-C2-N3-C4 76°; C2-N3-C4-O5 -172°; N3-C4-N6-C7 -167°; C4-N6-C7-S8 89°; N6-C7-S8-C9 -77°,0.95
5,C1-C2-N3-C4 174°; C2-N3-C4-O5 -169°; N3-C4-N6-C7 168°; C4-N6-C7-S8 -92°; N6-C7-S8-C9 72°,1.12